Deprotonation enthalpies, calculated (isolated molecules, 298.15 K, machine-learned potential, ±2 kJ/mol)

CC(=O)CC(=O)c1cccc(C(=O)O)c1:

ion formed: atom; deprotonation enthalpy (kJ/mol)
- CC(=O)CC(=O)c1cccc(C(=O)[O-])c1: O; 1387
- CC(=O)[CH-]C(=O)c1cccc(C(=O)O)c1: C; 1395
- [CH2-]C(=O)CC(=O)c1cccc(C(=O)O)c1: C; 1475

NCC1CCC(C(N)=O)C1:

- [NH-]C(=O)C1CCC(CN)C1: N; 1503
- NCC1CC[C-](C(N)=O)C1: C; 1564